## Proton affinities (computed, gas phase, 298.15 K, machine-learned potential, ±2 kJ/mol)

### FC(F)(F)OC1OC1C1CCC1

ion formed: atom; proton affinity (kJ/mol)
FC(F)(F)OC1[OH+]C1C1CCC1: O; 784.4
FC(F)(F)[OH+]C1OC1C1CCC1: O; 701.5

### O=C(Nc1cccc(CO)c1)C1CCC1COc1ccccn1

O=C(Nc1cccc(CO)c1)C1CCC1COc1cccc[nH+]1: N; 991.6

### C=Cc1cccnc1S(C)=O

C=Cc1ccc[nH+]c1S(C)=O: N; 951.4
C=Cc1cccnc1S(C)=[OH+]: O; 933.2

### NC(=O)CNC(=O)OCCc1ccccc1

NC(=O)CNC(=[OH+])OCCc1ccccc1: O; 931.9
NC(=[OH+])CNC(=O)OCCc1ccccc1: O; 931.0

### CN(C)C1=CC1C(C)(C)C

C[NH+](C)C1=CC1C(C)(C)C: N; 901.5

### C=NC(=O)CN

C=NC(=O)C[NH3+]: N; 905.9
C=[NH+]C(=O)CN: N; 894.5